Computed geometry (isolated molecules, Å, at the energy minimum):

14
C4H4F5N
H -1.292 0.450 1.666
N 0.297 0.263 0.348
F 1.684 2.572 -1.532
C -0.990 -1.586 1.233
F 1.967 0.630 -2.486
H 2.515 1.009 -0.600
C 0.375 0.792 -0.798
F -2.210 -1.959 1.634
H -0.474 0.958 -1.466
F -0.627 -2.394 0.234
C -1.018 -0.140 0.793
C 1.715 1.235 -1.299
H -1.793 -0.041 0.028
F -0.151 -1.789 2.245
SMILES: FC(F)/C=N/CC(F)(F)F

14
C4H4F5N
F -0.502 -0.696 -2.252
H -0.899 -1.916 -0.734
C 1.074 -0.990 -0.525
H -1.135 0.215 0.096
F 0.423 -2.666 -2.009
C -0.229 0.811 0.219
F -0.343 0.644 2.564
F 0.667 2.365 1.756
F -1.477 2.209 1.607
C -0.050 -1.593 -1.337
H -0.216 1.577 -0.555
H 2.011 -1.538 -0.557
N 1.010 0.063 0.174
C -0.333 1.515 1.552
SMILES: FC(F)/C=N\CC(F)(F)F

16
C5H7F2NO
H 0.382 -3.754 0.363
F -0.689 3.812 -0.466
C -0.714 2.615 -1.109
O -0.724 -2.021 -0.183
C 0.812 -0.278 0.650
H 1.839 -0.194 1.008
C 0.631 -1.600 -0.035
C 0.128 -2.757 0.699
H -1.123 1.417 0.706
H 1.244 -1.763 -0.914
H -0.001 2.634 -1.928
C -0.426 1.520 -0.129
H 0.128 -0.222 1.504
F -1.967 2.460 -1.605
H -0.108 -2.655 1.751
N 0.588 0.787 -0.312
SMILES: FC(F)/C=N/C[C@H]1CO1

16
C5H7F2NO
H 1.292 1.747 -0.798
H 0.357 -1.469 1.089
C 0.825 0.903 -0.292
H 1.593 0.422 0.319
C -0.253 1.439 0.616
C 0.684 -1.934 0.164
F 2.045 -2.011 0.166
H -1.971 0.958 -0.665
H -2.341 2.128 0.710
H -0.224 -1.866 -1.838
O -1.111 0.470 1.218
N 0.270 0.028 -1.313
C 0.210 -1.217 -1.082
F 0.209 -3.203 0.129
H 0.086 2.208 1.301
C -1.672 1.398 0.275
SMILES: FC(F)/C=N\C[C@H]1CO1

14
C3H7F2NSi
C 0.342 1.160 0.151
F 0.369 3.491 0.095
H 0.384 -0.820 1.647
H -1.382 -2.482 -1.109
H 1.264 1.047 0.730
H -0.721 2.445 -1.216
H -0.078 -3.570 0.604
H 1.004 -2.143 -1.011
N -0.611 0.327 0.153
H -1.370 -1.040 1.510
C 0.228 2.391 -0.689
F 1.244 2.421 -1.591
C -0.454 -0.878 0.941
Si -0.220 -2.350 -0.215
SMILES: FC(F)/C=N/C[SiH3]